Geometry, calculated (isolated molecules, Å, at the energy minimum)

17
C4H11NO
C 0.4487 -0.8373 0.2524
H 2.5377 -1.3359 0.3338
H -0.3066 0.1838 -1.4593
H 1.6827 1.3209 0.3934
H -2.2118 -0.3868 0.8564
H -0.5506 1.5266 1.1134
H 0.2209 -1.8422 -0.1109
O 2.3618 0.6567 0.5785
N -0.2813 1.4924 0.1358
C 1.9092 -0.5295 -0.0413
H -2.1313 -1.2981 -0.6535
H -2.6642 0.3855 -0.6667
H -0.8662 2.1643 -0.3449
C -1.9697 -0.3173 -0.2058
C -0.5291 0.1399 -0.3894
H 0.2955 -0.8439 1.3362
H 2.0542 -0.4790 -1.1280

Structure: C[C@@H](N)CCO

17
C4H8F3NO
H -1.2505 -1.6173 -1.7450
H 1.2365 -0.0962 -0.5395
F 0.7237 2.9455 -1.0872
O 0.2316 1.4206 0.4558
N -0.1054 -1.1905 1.4126
H -0.1451 0.6268 -1.4197
H -0.7069 -1.8756 1.8501
C -0.8104 -1.9205 -0.7960
H -1.4477 -2.6887 -0.3602
F 2.3202 2.0731 0.0477
H -0.0259 -0.4124 2.0544
H -1.6727 -0.2782 0.2792
C 0.2248 0.2984 -0.4492
F 0.9127 3.3870 1.0143
C 1.0328 2.4308 0.1100
C -0.6866 -0.7423 0.1524
H 0.1689 -2.3605 -0.9798

Structure: C[C@@H](N)COC(F)(F)F

18
C4H12N2
H -1.4897 -1.7901 1.4249
H 1.2871 2.5468 -0.1623
H 1.7070 1.4012 1.1292
H 0.1006 0.4701 -1.9771
H -1.9463 -1.1598 -0.1605
C -1.4804 -0.8966 0.8023
H 0.3719 -1.6725 -0.9892
C 1.3231 1.4966 0.1163
H -1.4478 0.6119 -1.4781
C 0.7046 -1.4238 0.0302
H -2.0934 -0.1365 1.2854
H 2.0134 0.9987 -0.5654
H 1.7417 -1.1004 -0.0117
H -0.7512 1.5224 0.6049
H 0.6637 -2.3377 0.6207
C -0.0687 0.8999 0.0234
N -0.1196 -0.4160 0.6697
N -0.5160 0.9858 -1.3627

Structure: C[C@@H](N)N(C)C

11
C2H7NS
H -1.2124 0.3858 -0.6711
H -1.3805 -0.6043 1.4555
H 0.4588 -1.2373 -1.5405
H 0.1670 -1.1049 1.4111
H 1.6919 -0.5339 -0.4876
C -0.3133 0.1476 -0.1074
H -0.8387 1.9994 1.3158
S 0.2809 1.7324 0.6343
N -0.6379 -0.8941 0.8340
C 0.7798 -0.3229 -1.0471
H 1.0044 0.4323 -1.7969

Structure: C[C@@H](N)S

12
C2H6N2O2
N -0.2003 1.4931 0.1512
H 1.7325 -0.3480 0.1746
H -1.2443 -0.1496 0.8509
O -0.2308 -0.0604 -2.1010
H -1.0322 1.9493 -0.1932
N -0.6546 -0.5935 -1.0894
O -1.2611 -1.6512 -1.0443
C 0.8767 -0.5830 0.8067
C -0.3636 0.0939 0.2639
H 0.5654 1.7222 -0.4669
H 1.0696 -0.2118 1.8091
H 0.7427 -1.6610 0.8383

Structure: C[C@@H](N)[N+](=O)[O-]

13
C2H9NSi
H -1.5111 1.1436 -1.1301
H 0.5598 -1.3595 1.5182
H -0.9456 -0.5717 1.9855
H 1.9350 -1.2441 -1.1716
C -0.3841 -0.2240 -0.0749
H 0.8030 0.4274 -2.4771
N -1.1933 0.9988 -0.1810
H -2.0217 0.9217 0.3970
H 2.0151 1.0675 -0.4966
H -0.9107 -1.1143 -0.4460
C -0.0370 -0.4568 1.3903
Si 1.1717 0.0204 -1.1039
H 0.5190 0.3908 1.7903

Structure: C[C@@H](N)[SiH3]